# Geometry (computed, gas phase, Å, at the energy minimum)

## NCc1cc(/C=C\c2conc2C(N)=O)n[nH]1, C10H11N5O2

Rotational constants (GHz): 1.466, 0.185, 0.165

28
C10H11N5O2
N -2.3004 -4.5892 -1.1985
C -3.0801 -3.4516 -0.7097
C -2.1583 -2.3322 -0.3532
C -2.2403 -1.2867 0.5360
C -1.0448 -0.5454 0.3556
C -0.7183 0.6563 1.1055
C 0.3036 1.5327 1.0397
C 1.4711 1.5852 0.1746
C 1.9583 0.7410 -0.7816
O 3.0904 1.2243 -1.3174
N 3.3914 2.4274 -0.7175
C 2.4427 2.6393 0.1596
C 2.4969 3.8881 0.9796
N 3.5624 4.6748 0.7153
O 1.6479 4.1552 1.8102
N -0.2765 -1.1142 -0.5811
N -0.9785 -2.1813 -0.9917
H -2.9058 -5.2684 -1.6369
H -1.8405 -5.0558 -0.4276
H -3.7149 -3.6746 0.1517
H -3.7378 -3.1318 -1.5190
H -3.0404 -1.0738 1.2230
H -1.4637 0.8850 1.8575
H 0.2653 2.3579 1.7360
H 1.6008 -0.1997 -1.1548
H 4.2211 4.4144 0.0045
H 3.6508 5.5405 1.2126
H -0.6023 -2.8172 -1.6723

## NCc1cc(CO)c(OCCC(=O)O)cc1Cl, C11H14ClNO4

Rotational constants (GHz): 0.805, 0.210, 0.180

31
C11H14ClNO4
N -0.0296 -2.2723 -4.3076
C 0.1242 -2.9388 -3.0157
C 0.2440 -2.0218 -1.8243
C -0.8277 -1.8463 -0.9438
C -0.7807 -0.9856 0.1414
C -1.9620 -0.7616 1.0440
O -2.5903 0.4882 0.8164
C 0.3982 -0.2651 0.3619
O 0.3934 0.5514 1.4543
C 1.3416 1.6043 1.4843
C 0.9537 2.5042 2.6303
C -0.3800 3.1645 2.4102
O -1.0521 3.0811 1.4145
O -0.7485 3.8913 3.4777
C 1.4864 -0.3997 -0.4885
C 1.3880 -1.2770 -1.5644
Cl 2.7730 -1.4246 -2.6044
H 0.7970 -1.7235 -4.5065
H -0.8040 -1.6218 -4.2674
H -0.7372 -3.5887 -2.8645
H 1.0021 -3.5810 -3.0771
H -1.7405 -2.4020 -1.1243
H -1.6523 -0.8548 2.0881
H -2.7173 -1.5193 0.8457
H -1.9479 1.1887 0.9740
H 1.3172 2.1462 0.5365
H 2.3475 1.2105 1.6452
H 1.6991 3.2882 2.7690
H 0.9084 1.9422 3.5629
H -1.6081 4.2778 3.2661
H 2.4043 0.1454 -0.3340

## NCc1cc(CO)ncn1, C6H9N3O

Rotational constants (GHz): 2.751, 0.836, 0.650

19
C6H9N3O
N 1.4091 -2.6172 -0.1126
C -0.0342 -2.4498 -0.0159
C -0.4406 -1.0014 -0.0327
C 0.4624 0.0336 0.1343
C -0.0439 1.3294 0.1075
C 0.8400 2.5379 0.2815
O 0.1335 3.7386 0.1348
N -1.3411 1.5703 -0.0667
C -2.1280 0.5000 -0.2137
N -1.7523 -0.7693 -0.2110
H 1.7192 -2.4785 -1.0655
H 1.6691 -3.5580 0.1445
H -0.6094 -2.9560 -0.7959
H -0.3673 -2.8684 0.9351
H 1.5118 -0.1709 0.2841
H 1.6480 2.4907 -0.4533
H 1.3000 2.4869 1.2737
H -0.7937 3.4859 0.0256
H -3.1826 0.6963 -0.3538

## NCc1cc(CSc2cnc3ccccc3c2)c[nH]1, C15H15N3S

Rotational constants (GHz): 0.445, 0.358, 0.238

34
C15H15N3S
N 0.4744 1.6674 -2.7114
C 0.7933 2.6269 -1.6515
C 1.2301 1.8836 -0.4336
C 1.0787 2.1338 0.9102
C 1.7080 1.0673 1.6178
C 1.6616 0.7928 3.0737
S -0.0391 0.3403 3.6466
C -0.5226 -0.6657 2.2817
C -0.0836 -2.0125 2.1808
N -0.3056 -2.7904 1.1484
C -1.0104 -2.2645 0.1037
C -1.2290 -3.0765 -1.0346
C -1.9194 -2.5857 -2.1135
C -2.4290 -1.2667 -2.1020
C -2.2376 -0.4631 -1.0074
C -1.5218 -0.9440 0.1166
C -1.2590 -0.1439 1.2503
C 2.2105 0.2029 0.6726
N 1.9262 0.7150 -0.5623
H -0.3405 1.1212 -2.4571
H 0.2604 2.1485 -3.5738
H -0.0331 3.2887 -1.3752
H 1.6025 3.2606 -2.0205
H 0.5586 2.9733 1.3420
H 1.9115 1.6641 3.6777
H 2.3398 -0.0168 3.3365
H 0.4812 -2.4372 3.0034
H -0.8339 -4.0821 -1.0209
H -2.0805 -3.2099 -2.9809
H -2.9760 -0.8979 -2.9584
H -2.6303 0.5459 -0.9833
H -1.6045 0.8802 1.2873
H 2.7122 -0.7420 0.7896
H 2.1069 0.2866 -1.4528

## NCc1cc(Cl)cc(F)c1CC[C@H]1CCCCN1, C14H20ClFN2

Rotational constants (GHz): 0.538, 0.206, 0.199

38
C14H20ClFN2
N -3.0669 -1.7196 0.3099
C -1.7219 -1.5537 0.8699
C -0.6984 -2.1256 -0.0770
C -0.0691 -3.3218 0.2640
C 0.8573 -3.8953 -0.5949
Cl 1.6326 -5.3788 -0.1530
C 1.1713 -3.3003 -1.8051
C 0.5280 -2.1146 -2.1121
F 0.8300 -1.5378 -3.2921
C -0.4017 -1.4882 -1.2922
C -1.0109 -0.1795 -1.7185
C -0.0230 0.9885 -1.6279
C 0.4667 1.2973 -0.2220
C 1.5904 2.3326 -0.2401
C 2.0489 2.6725 1.1741
C 0.8648 3.0989 2.0342
C -0.2368 2.0459 1.9783
N -0.6590 1.7079 0.6211
H -3.7545 -1.3211 0.9356
H -3.2857 -2.7031 0.2159
H -1.5471 -0.4846 0.9986
H -1.5938 -2.0370 1.8444
H -0.2987 -3.8066 1.2025
H 1.8845 -3.7333 -2.4890
H -1.8927 0.0204 -1.1172
H -1.3415 -0.2708 -2.7540
H 0.8418 0.7840 -2.2617
H -0.5010 1.8863 -2.0337
H 0.8629 0.3762 0.2251
H 2.4271 1.9599 -0.8350
H 1.2201 3.2371 -0.7359
H 2.8091 3.4542 1.1529
H 2.5148 1.7884 1.6195
H 0.4669 4.0489 1.6643
H 1.1762 3.2609 3.0679
H -1.1133 2.3697 2.5403
H 0.1216 1.1230 2.4454
H -1.0990 2.5193 0.1976

## NCc1cc(Cl)nc(Oc2nnno2)n1, C6H5ClN6O2

Rotational constants (GHz): 0.823, 0.320, 0.248

20
C6H5ClN6O2
N -1.5798 -0.4991 -2.9428
C -0.3126 -0.4680 -2.2300
C -0.4047 0.3304 -0.9595
C -1.4627 1.1858 -0.6867
C -1.3962 1.8743 0.5162
Cl -2.6464 2.9736 0.9383
N -0.4090 1.7339 1.3879
C 0.5220 0.8849 1.0012
O 1.5832 0.7794 1.8907
C 1.8582 -0.4320 2.3285
N 1.1102 -1.4937 2.3164
N 1.8910 -2.4224 2.9546
N 2.9945 -1.9666 3.3168
O 3.0280 -0.5870 2.9057
N 0.6162 0.1837 -0.1020
H -1.4370 -0.7829 -3.9007
H -2.2054 -1.1754 -2.5259
H 0.4320 0.0192 -2.8615
H 0.0943 -1.4475 -1.9657
H -2.2758 1.3093 -1.3816